Conformers (computed, isolated molecules, atoms numbered as in the SMILES, hydrogens last, ±0.4 kJ/mol)

C=C[C@@H]1CN1C(=O)OC:

conformer: shape, ΔE (kJ/mol)
- 1: C1-C2-C3-C4 -145°; C4-N5-C6-O7 -44°; N5-C6-O8-C9 175°, 0.00
- 2: C1-C2-C3-C4 78°; C4-N5-C6-O7 -43°; N5-C6-O8-C9 176°, 1.02
- 3: C1-C2-C3-C4 -34°; C4-N5-C6-O7 -132°; N5-C6-O8-C9 174°, 8.87
- 4: C1-C2-C3-C4 75°; C4-N5-C6-O7 40°; N5-C6-O8-C9 180°, 13.35

NCCNC(=O)OCCO:

- 1: H11-N1-C2-C3 170°; N1-C2-C3-N4 60°; C2-C3-N4-C5 85°; C3-N4-C5-O6 -2°; N4-C5-O7-C8 174°; hydrogen bond O10-H···O6 1.88 Å, 0.00
- 2: H11-N1-C2-C3 -179°; N1-C2-C3-N4 -53°; C2-C3-N4-C5 87°; C3-N4-C5-O6 19°; N4-C5-O7-C8 -174°; hydrogen bond O10-H···O6 1.87 Å, 1.35
- 3: H11-N1-C2-C3 170°; N1-C2-C3-N4 177°; C2-C3-N4-C5 -80°; C3-N4-C5-O6 -7°; N4-C5-O7-C8 174°; hydrogen bond O10-H···O6 1.87 Å, 2.65
- 4: H11-N1-C2-C3 -168°; N1-C2-C3-N4 -58°; C2-C3-N4-C5 -81°; C3-N4-C5-O6 177°; N4-C5-O7-C8 -174°; hydrogen bond O10-H···O6 1.87 Å, 5.04

O=Cc1coc(C=O)n1:

- 1: O1-C2-C3-C4 -1°; O5-C6-C7-O8 0°, 0.00
- 2: O1-C2-C3-C4 1°; O5-C6-C7-O8 -179°, 8.73
- 3: O1-C2-C3-C4 179°; O5-C6-C7-O8 179°, 20.62

OB(O)[C@@H]1CN[C@@H](C(F)F)[C@H]1CSc1ncncn1:

- 1: H20-O1-B2-O3 178°; O1-B2-O3-H21 2°; O1-B2-C4-C5 58°; N6-C7-C8-F9 61°; C7-C11-C12-S13 -170°, 0.00
- 2: H20-O1-B2-O3 -179°; O1-B2-O3-H21 180°; O1-B2-C4-C5 138°; N6-C7-C8-F9 -64°; C7-C11-C12-S13 163°; hydrogen bond O1-H···N15 2.20 Å, 5.86
- 3: H20-O1-B2-O3 -4°; O1-B2-O3-H21 4°; O1-B2-C4-C5 69°; N6-C7-C8-F9 -60°; C7-C11-C12-S13 179°, 7.61
- 4: H20-O1-B2-O3 -1°; O1-B2-O3-H21 2°; O1-B2-C4-C5 38°; N6-C7-C8-F9 70°; C7-C11-C12-S13 -67°, 7.79

OB(O)[C@@H]1CN[C@H](C(F)F)[C@H]1CSc1ncncn1:

- 1: H20-O1-B2-O3 -1°; O1-B2-O3-H21 179°; O1-B2-C4-C5 12°; N6-C7-C8-F9 179°; C7-C11-C12-S13 179°, 0.00
- 2: H20-O1-B2-O3 2°; O1-B2-O3-H21 -176°; O1-B2-C4-C5 -88°; N6-C7-C8-F9 -172°; C7-C11-C12-S13 165°, 5.67
- 3: H20-O1-B2-O3 0°; O1-B2-O3-H21 179°; O1-B2-C4-C5 13°; N6-C7-C8-F9 62°; C7-C11-C12-S13 178°, 7.85
- 4: H20-O1-B2-O3 -3°; O1-B2-O3-H21 173°; O1-B2-C4-C5 47°; N6-C7-C8-F9 70°; C7-C11-C12-S13 179°, 12.33
- 5: H20-O1-B2-O3 -1°; O1-B2-O3-H21 -2°; O1-B2-C4-C5 98°; N6-C7-C8-F9 65°; C7-C11-C12-S13 61°, 21.22

CO/C(=N/O)[C@@]1(C)CC[C@@]([C@@H](O)CO)(P(C)C)[C@H]1NN:

- 1: C1-O2-C3-N4 -1°; C3-N4-O5-H24 -173°; O2-C3-C6-C7 -108°; C9-C10-C11-O12 51°; C10-C11-O12-H33 97°; hydrogen bond O12-H···O14 2.17 Å, 0.00
- 2: C1-O2-C3-N4 7°; C3-N4-O5-H24 -177°; O2-C3-C6-C7 -122°; C9-C10-C11-O12 -71°; C10-C11-O12-H33 -79°; hydrogen bond O14-H···O12 2.19 Å; hydrogen bond N19-H···O5 1.95 Å, 7.17
- 3: C1-O2-C3-N4 -1°; C3-N4-O5-H24 179°; O2-C3-C6-C7 20°; C9-C10-C11-O12 59°; C10-C11-O12-H33 50°; hydrogen bond O14-H···O12 2.25 Å; hydrogen bond N19-H···O5 2.15 Å, 18.87
- 4: C1-O2-C3-N4 0°; C3-N4-O5-H24 176°; O2-C3-C6-C7 -128°; C9-C10-C11-O12 -52°; C10-C11-O12-H33 162°; hydrogen bond O12-H···O14 2.07 Å; hydrogen bond N19-H···O5 1.97 Å, 21.10
- 5: C1-O2-C3-N4 0°; C3-N4-O5-H24 179°; O2-C3-C6-C7 114°; C9-C10-C11-O12 51°; C10-C11-O12-H33 59°, 26.97